## Geometry (computed, gas phase, Å, at the energy minimum)

22
C6H8FN3O3S
H 1.499 -1.335 0.677
H 0.027 0.941 -2.081
H -0.293 -3.757 0.071
C 1.468 0.372 -0.604
H 0.723 0.285 2.208
F 2.358 1.034 0.239
S -0.314 -1.678 -0.714
H 1.172 2.212 -1.647
C -0.008 0.012 1.447
H -0.706 -0.688 1.902
C 0.559 1.405 -1.250
C -0.419 1.904 -0.245
O -1.506 -0.948 -1.008
O -1.925 2.973 0.808
H -1.722 -2.941 0.441
C 0.748 -0.648 0.288
H 2.056 -0.145 -1.359
N -1.627 1.900 1.611
N -1.168 2.962 -0.336
N -0.721 -2.878 0.325
O 0.506 -2.223 -1.749
C -0.705 1.241 0.975

Structure: NS(=O)(=O)[C@@H]1Cc2nonc2C[C@H]1F

21
C3H9BN2O4S2
H -0.597 -1.174 -0.906
O -0.736 2.605 -2.015
H -1.602 1.956 1.039
H -1.376 0.629 -3.547
S 1.571 -0.919 1.835
H -2.519 0.727 0.141
C -0.370 0.775 -0.326
S -1.318 -0.242 1.978
O 1.943 0.452 1.722
O 1.509 -1.588 3.093
C -1.569 0.949 0.629
C -0.033 -1.138 1.033
H -0.223 -2.210 1.057
N 0.023 -0.638 -0.312
O -1.113 0.310 -2.682
H 0.459 1.355 0.077
H 2.602 -1.457 -0.058
B -0.745 1.265 -1.778
H 2.502 -2.766 1.005
H -1.022 2.877 -2.888
N 2.615 -1.768 0.904

Structure: NS(=O)(=O)[C@@H]1N[C@@H](B(O)O)CS1

26
C5H12N2O5S2
C 0.918 0.231 2.105
H -1.759 -3.002 -0.928
C 0.209 1.395 2.752
H 1.890 0.558 1.721
H 1.872 -0.794 0.118
S 0.442 -2.725 0.075
S 0.138 1.267 -1.490
N -1.253 1.619 -0.723
H 0.973 -0.809 -2.107
H -1.693 -0.768 -0.929
C 0.796 -0.946 0.041
O 0.114 -0.223 1.032
C 0.266 -0.516 -1.330
O -0.301 -3.256 -2.373
H -1.818 2.240 -1.282
C -0.817 -2.570 -1.265
O 1.262 1.797 -0.771
O -0.049 1.576 -2.869
H 0.722 2.545 1.257
N -1.006 -1.173 -1.557
H 0.811 1.750 3.592
H -1.101 1.915 0.242
H 1.080 -0.566 2.837
H -0.890 -3.068 -3.110
O -0.047 2.445 1.831
H -0.760 1.078 3.132

Structure: NS(=O)(=O)[C@@H]1N[C@@H](O)S[C@@H]1OCCO

26
C5H12N2O5S2
N -0.084 2.361 -1.111
O 2.007 -0.208 3.265
H -0.530 0.247 1.825
H 0.351 -2.208 -1.632
S 2.077 -1.167 0.753
C -0.616 -2.217 -1.123
O -2.103 1.339 -0.173
C -1.696 -1.660 -2.026
H 1.360 -0.920 3.251
O -0.538 -1.464 0.086
S -0.862 1.920 0.242
C 0.475 -0.517 0.090
N 1.362 1.223 1.450
H -2.666 -1.767 -1.538
O -1.458 -0.301 -2.354
H -1.908 0.230 -1.684
H 1.210 1.928 2.163
H 3.274 0.569 1.929
H -1.715 -2.234 -2.953
H -0.851 -3.246 -0.849
C 0.116 0.631 1.026
O -0.829 3.021 1.144
H -0.151 1.686 -1.863
H 0.674 -0.160 -0.918
H 0.845 2.720 -0.943
C 2.255 0.194 1.941

Structure: NS(=O)(=O)[C@@H]1N[C@@H](O)S[C@H]1OCCO